Calculated reaction energies (isolated molecules, 298.15 K, machine-learned potential, ±0.03 eV)

reaction: type, reaction enthalpy (eV), Gibbs energy of reaction (eV)
COc1cccc(CCC(C)(C)C)c1 + C -> CCC(C)(C)C + COc1cccc(C)c1: exchange of groups with methane, 0.136, -0.005
COc1cccc(CCC(C)(C)C)c1 + ClCl -> COc1cccc(CCC(C)(C)C)c1Cl + Cl: chlorination of the aromatic ring, -1.234, -1.189
COc1cccc(CCC(C)C)c1 + O[N+](=O)[O-] -> COc1cc(CCC(C)C)cc([N+](=O)[O-])c1 + O: nitration of the aromatic ring with nitric acid, -1.363, -1.292
COc1cccc(CCC(C)C)c1 + ClCl -> CC(C)CCc1cccc(OCCl)c1 + Cl: chlorination of a saturated carbon, -1.311, -1.273
COc1cccc(CCC2CC2)c1 + ClCl -> COc1cc(CCC2CC2)ccc1Cl + Cl: chlorination of the aromatic ring, -1.207, -1.177
COc1cccc(CCC2CC2)c1 + ClCl -> ClCOc1cccc(CCC2CC2)c1 + Cl: chlorination of a saturated carbon, -1.312, -1.272
COc1cccc(CCCl)c1 + O[N+](=O)[O-] -> COc1cc(CCCl)ccc1[N+](=O)[O-] + O: nitration of the aromatic ring with nitric acid, -1.070, -0.991
COc1cccc(CCCl)c1 + O -> COc1cccc(CCO)c1 + Cl: exchange of chlorine for hydroxyl, 0.231, 0.272
COc1cccc(CCN(C)C)c1 + C -> CCc1cccc(OC)c1 + CN(C)C: exchange of groups with methane, 0.159, 0.087
COc1cccc(CCN(C)C)c1 + ClCl -> COc1cccc(CC(Cl)N(C)C)c1 + Cl: chlorination of a saturated carbon, -1.583, -1.542
COc1cccc(CCNC(C)=O)c1 + C -> CCNC(C)=O + COc1cccc(C)c1: exchange of groups with methane, 0.190, 0.025
COc1cccc(CCNC(C)=O)c1 + ClCl -> COc1cc(Cl)cc(CCNC(C)=O)c1 + Cl: chlorination of the aromatic ring, -1.292, -1.239